Enthalpies of isomers, calculated (isolated molecules, 298.15 K):

C14H15NO (±3 kJ/mol):

| isomer | enthalpy above the lowest of these (kJ/mol) |
| --- | --- |
| CC(=O)Cc1ccc(-c2ccc(C)cc2)[nH]1 | 0.0 |
| C=C(C)C[C@H](CC=O)c1ccc(C#N)cc1 | 104.3 |
| C=C[C@H](C#N)C[C@H](C=C)Oc1ccccc1 | 191.9 |
| COC/C=C/[C@H]1C[C@H]1c1ccc(C#N)cc1 | 226.6 |
| C#CC[C@H](C=C)O/C=C\c1ccc(N)cc1 | 317.9 |

C5H9N3O3 (±0.9 kJ/mol):

| isomer | enthalpy above the lowest of these (kJ/mol) |
| --- | --- |
| CC(=O)NC/N=C/C[N+](=O)[O-] | 0.0 |
| CC(=O)NC/N=C\C[N+](=O)[O-] | 9.4 |

C12H19N7O (±1.3 kJ/mol):

| isomer | enthalpy above the lowest of these (kJ/mol) |
| --- | --- |
| CN[C@H]1NCC[C@H]2N[C@@H](NC(=O)c3ccncn3)N[C@@H]12 | 0.0 |
| CN[C@H]1NCC[C@H]2N[C@H](NC(=O)c3ccncn3)N[C@@H]12 | 6.4 |
| CN[C@H]1NCC[C@H]2N[C@H](NC(=O)c3ccncn3)N[C@H]12 | 17.7 |
| CN[C@H]1NCC[C@@H]2N[C@H](NC(=O)c3ccncn3)N[C@H]12 | 20.0 |

C5H10FNO2 (±1.7 kJ/mol):

| isomer | enthalpy above the lowest of these (kJ/mol) |
| --- | --- |
| CC(=O)N[C@H](F)CCO | 0.0 |
| CO/C(CCO)=N/CF | 130.6 |

C5H4F5NO3 (±1 kJ/mol):

| isomer | enthalpy above the lowest of these (kJ/mol) |
| --- | --- |
| O=C(COC(F)(F)F)O/N=C/C(F)F | 0.0 |
| O=C(COC(F)(F)F)O/N=C\C(F)F | 8.8 |

C7H8N2O3 (±0.9 kJ/mol):

| isomer | enthalpy above the lowest of these (kJ/mol) |
| --- | --- |
| CC#C/C=N\OC(=O)CC(N)=O | 0.0 |
| CC#C/C=N/OC(=O)CC(N)=O | 2.5 |

C10H8N6O3S (±4 kJ/mol):

| isomer | enthalpy above the lowest of these (kJ/mol) |
| --- | --- |
| O=C(Nc1ncsn1)c1nc2nc(CCO)cnc2o1 | 0.0 |
| COc1nncnc1NC(=O)COc1scnc1C#N | 183.4 |
| Nc1nsc(C(=O)CCOc2onc3nnccc23)n1 | 287.9 |

C10H16N4S (±1 kJ/mol):

| isomer | enthalpy above the lowest of these (kJ/mol) |
| --- | --- |
| C[C@H]1CCC[C@H]2c3[nH]nnc3SC[C@H]2N1 | 0.0 |
| C[C@H]1CCC[C@@H]2c3[nH]nnc3SC[C@H]2N1 | 1.8 |
| C[C@H]1CCC[C@H]2c3[nH]nnc3SC[C@@H]2N1 | 2.6 |
| C[C@H]1CCC[C@@H]2c3[nH]nnc3SC[C@@H]2N1 | 6.5 |